Isomers (computed, gas phase, 298.15 K, ±1.2 kJ/mol)

C9H11NO

isomer: ΔH relative to the lowest isomer listed (kJ/mol)
NC/C=C/C=C/c1ccco1: 0
NC/C=C\C=C\c1ccco1: 6
NC/C=C/C=C\c1ccco1: 7
NC/C=C\C=C/c1ccco1: 15

C12H13FO

F[C@@H]1CCC=C[C@H]1Oc1ccccc1: 0
F[C@@H]1CCC=C[C@@H]1Oc1ccccc1: 7

C19H25NOS

C(=N\[C@@H]1CCOc2ccccc21)/[C@@]12CCCC[C@@H]1CCSC2: 0
C(=N/[C@@H]1CCOc2ccccc21)/[C@]12CCCC[C@@H]1CCSC2: 24
C(=N/[C@@H]1CCOc2ccccc21)/[C@@]12CCCC[C@H]1CCSC2: 25
C(=N/[C@@H]1CCOc2ccccc21)/[C@@]12CCCC[C@@H]1CCSC2: 33

C15H16BrN5OS2

C#C/C(=C(\CC[C@@H](Br)N1CCC1)c1nnco1)c1nnc(SC)s1: 0
C#C/C(=C(/CC[C@@H](Br)N1CCC1)c1nnco1)c1nnc(SC)s1: 5